Calculated geometry (gas phase, Å, at the energy minimum)

27
C10H15ClO
O -1.8815 1.4155 -0.4625
H 1.7047 0.7187 0.8855
H -0.4703 -2.1578 3.2194
H 1.9006 -3.2568 -1.4761
C 1.3752 -1.3045 -0.8760
C 0.3446 -0.3157 -0.4173
Cl 1.5936 -0.0858 3.5003
H -1.8826 -0.0953 1.4284
H 1.1163 1.4377 -1.4455
H -0.6187 -0.8219 -0.3503
H 0.0144 1.0466 1.2395
C -1.0400 2.9570 -2.0675
C 1.1225 -2.5846 -1.1445
C 0.2170 0.8139 -1.4367
C 0.7152 0.2611 0.9570
H -2.6404 -1.3680 2.5297
H 1.4175 -1.6067 1.7492
H -0.8770 2.7188 -3.1186
H 0.1248 -2.9900 -1.0353
H -0.2354 3.6263 -1.7606
C -0.5478 -1.3436 2.5090
C -0.9924 1.7033 -1.2344
H 2.3885 -0.9267 -0.9873
H -1.9968 3.4526 -1.9391
H 0.1330 0.4022 -2.4476
C -1.7482 -0.9060 2.1316
C 0.7633 -0.7902 2.0497
SMILES: C=C[C@H](CC(C)=O)C[C@@H](Cl)C=C

29
C8H17FN2O
C -1.0266 0.0521 -1.1041
H -1.1462 1.7627 3.0391
C 1.2798 -0.3047 -2.0189
C -0.3465 1.5114 2.3379
H 1.7565 0.1975 -1.1759
H -0.3714 3.3994 1.5554
H -0.6425 -2.5040 -0.1718
N 0.3072 2.6748 1.7484
H 1.5008 0.4049 2.4164
H 1.0941 0.4353 -2.8000
H 0.9743 -2.7607 -0.8495
C -0.9740 0.5955 1.2873
H 0.9633 3.0620 2.4141
C -0.0153 -0.9916 -1.5945
H 1.9877 -1.0358 -2.4105
H 0.0888 1.5863 -0.0856
H 0.7116 -1.5236 0.3809
C 0.2722 -2.0062 -0.4924
H -1.5691 -2.1916 -2.5195
H -1.9460 -0.4444 -0.7949
N -0.5736 0.8349 0.0243
H -0.8514 -0.9903 -3.5990
O -1.7458 -0.2894 1.6222
C -0.6367 -1.6975 -2.7960
H 0.0430 -2.4546 -3.1877
C 0.6822 0.6868 3.0796
F 1.2252 1.4529 4.1051
H -1.2622 0.7335 -1.9245
H 0.2206 -0.1955 3.5143
SMILES: CC(C)(C)CNC(=O)[C@H](N)CF

26
C12H13N
H 0.0501 2.7533 -1.5368
C 1.8373 1.9737 -0.5301
H 1.3153 -0.7192 -2.5016
C -1.6368 -2.4820 2.3439
H 2.1027 2.2025 0.4998
H -2.4031 0.3791 -0.0137
C -0.5947 -1.9814 1.5808
H 2.3573 2.6788 -1.1782
H 2.0560 -0.8184 0.9556
C -0.8351 -0.9218 0.7009
H -0.2607 2.2368 0.1201
C 0.0072 0.5783 -1.3023
C 0.2279 -0.3455 -0.1186
H 3.2787 0.3543 -1.0773
H 1.4383 1.0166 -2.9193
C 2.2164 0.5155 -0.9175
C 0.3065 2.0114 -0.7812
H -4.1328 -0.6355 1.4226
C -2.1425 -0.4383 0.6438
C -3.1169 -1.0081 1.4551
C 1.2789 0.2975 -2.1144
H 0.3899 -2.4216 1.6558
H -1.4629 -3.3049 3.0255
C 1.5555 -0.3738 0.1073
H -0.9420 0.4683 -1.8199
N -2.8905 -2.0154 2.2996
SMILES: C1=C(c2ccncc2)[C@H]2CC[C@@H]1C2

30
C13H14O2S
H 1.6989 0.7081 -1.4783
O -4.1317 -0.4739 0.0387
H 2.0835 2.3859 1.7187
C 2.4300 -0.8326 1.1440
H 0.2275 -1.0816 -1.1852
S 4.3066 0.7341 0.4168
C -4.3868 -1.8642 0.0225
C 4.6592 -0.9371 0.5341
H -4.2307 -2.2827 -0.9732
C -1.8373 -0.9383 -0.6253
C 1.7188 1.6363 1.0191
H -5.4273 -1.9807 0.3052
H 0.7667 1.2475 1.3931
H -1.9831 -2.0070 -0.6502
C 2.6768 0.4921 0.9095
C 3.5702 -1.6570 0.9344
H -1.2367 2.8787 -0.5539
H -3.7537 -2.3902 0.7392
C -2.8734 -0.0762 -0.2859
C -0.5822 -0.4079 -0.9340
H 1.4607 -1.1966 1.4523
H 3.5808 -2.7275 1.0682
C -1.4051 1.8099 -0.5777
H -3.4732 1.9543 0.0022
C -0.3485 0.9582 -0.9193
H 5.6445 -1.3000 0.2961
C -2.6512 1.3045 -0.2620
O 1.5340 2.3348 -0.2008
H 0.9554 2.1861 -2.1052
C 1.0073 1.5229 -1.2433
SMILES: COc1ccc(COCc2cccs2)cc1

30
C9H19PSi
C -0.6095 0.1374 0.1584
C -2.2118 1.0381 -2.2441
H 0.8404 1.3674 1.3246
H 3.6508 0.8105 1.0733
C 0.5055 0.4517 0.8520
C 3.8681 -0.2444 0.9074
C -3.6367 0.3599 0.3646
H -4.5322 0.8874 0.0326
H 1.3232 -1.4474 1.6539
H -3.6063 0.3986 1.4540
H 3.1255 -3.0337 0.8851
H -2.7086 3.4981 -0.1327
H 2.3545 -3.3083 -0.6913
H -1.8331 2.9250 1.2863
Si -2.0965 1.1109 -0.3811
C -0.1397 -1.3024 -0.0566
H -3.0722 1.6015 -2.6089
C 1.1597 -0.9029 0.7185
H -1.3152 1.4519 -2.7069
H -3.7391 -0.6859 0.0702
H 4.0676 -2.9042 -0.6143
H -0.7381 -2.0655 0.4408
H 0.0193 -1.5916 -1.0977
C 3.0964 -2.7138 -0.1582
H -0.9574 3.3016 -0.1992
P 2.6803 -0.9301 -0.3161
H 4.8814 -0.3177 0.5135
H 3.8206 -0.7720 1.8619
C -1.8784 2.8720 0.1975
H -2.3187 0.0080 -2.5877
SMILES: CP(C)[C@H]1C=C([Si](C)(C)C)C1

15
C5H8ClN
C -1.4942 -2.3110 -1.3473
H -1.3225 0.2275 -0.5556
C 0.4584 1.5740 1.0001
C 0.4245 0.1356 0.6009
H 1.2377 -0.4827 0.9663
C -0.5404 -1.8006 -0.5645
H 1.8105 3.1135 0.9503
H -2.3122 -1.7296 -1.7452
C -0.5209 -0.4013 -0.1810
Cl -1.5267 -3.9684 -1.8148
H 0.2523 -2.4425 -0.2006
H 1.8235 2.1902 -0.3892
N 1.7429 2.1612 0.6183
H -0.4126 2.0857 0.5755
H 0.3797 1.6484 2.0867
SMILES: NC/C=C/C=C/Cl